Computed bond dissociation enthalpies of Oc1ccnc(S)c1 (isolated molecules, 298.15 K, machine-learned potential, ±0.02 eV):

bond: radicals formed; bond dissociation enthalpy (eV)
C-H: Oc1[c]cnc(S)c1 + [H]; 4.980
C-H: Oc1[c]c(S)ncc1 + [H]; 4.953
C-O: [OH] + Sc1c[c]ccn1; 4.889
C-H: Oc1c[c]nc(S)c1 + [H]; 4.682
O-H: [O]c1ccnc(S)c1 + [H]; 4.126
S-H: Oc1ccnc([S])c1 + [H]; 3.752
C-S: Oc1c[c]ncc1 + [SH]; 3.689